Interaction energies (calculated, isolated molecules, molecules kept rigid in the shapes that they have in contact, zero with the same shapes far apart, from a machine-learned potential, ±0.4 kJ/mol)

COC[S@@](C)=O and S (hydrogen sulfide), S···S

| distance (Å) | interaction energy (kJ/mol) |
| --- | --- |
| 3.71 | -12 |
| 3.91 | -20 |
| 4.11 | -22 |
| 4.31 | -21 |
| 4.51 | -19 |
| 4.81 | -15 |
| 5.11 | -11 |
| 5.61 | -7 |
| 6.11 | -4 |
| 7.11 | -2 |
| 8.11 | -1 |
| 10.11 | 0 |

C[S@@](=O)CCS and O (water), O···H

| distance (Å) | interaction energy (kJ/mol) |
| --- | --- |
| 1.44 | -16 |
| 1.64 | -38 |
| 1.84 | -43 |
| 2.04 | -40 |
| 2.24 | -35 |
| 2.54 | -27 |
| 2.84 | -20 |
| 3.34 | -12 |
| 3.84 | -8 |
| 4.84 | -3 |
| 5.84 | -2 |
| 7.84 | -1 |

OC=O and CNC(C)=O (N-methylacetamide), H···O

| distance (Å) | interaction energy (kJ/mol) |
| --- | --- |
| 1.22 | -18 |
| 1.42 | -71 |
| 1.62 | -82 |
| 1.82 | -77 |
| 2.02 | -66 |
| 2.32 | -49 |
| 2.62 | -36 |
| 3.12 | -22 |
| 3.62 | -14 |
| 4.62 | -6 |
| 5.62 | -3 |
| 7.62 | -1 |

SN1CCCO1 and CNC (dimethylamine), S···N

| distance (Å) | interaction energy (kJ/mol) |
| --- | --- |
| 3.09 | -14 |
| 3.29 | -24 |
| 3.49 | -26 |
| 3.69 | -24 |
| 3.89 | -22 |
| 4.19 | -17 |
| 4.49 | -12 |
| 4.99 | -7 |
| 5.49 | -4 |
| 6.49 | -2 |
| 7.49 | -1 |
| 9.49 | 0 |

N[C@@H](O)CBr and CO (methanol), N···H

| distance (Å) | interaction energy (kJ/mol) |
| --- | --- |
| 1.55 | -15 |
| 1.75 | -38 |
| 1.95 | -43 |
| 2.15 | -40 |
| 2.35 | -35 |
| 2.65 | -25 |
| 2.95 | -17 |
| 3.45 | -9 |
| 3.95 | -4 |
| 4.95 | -1 |
| 5.95 | 0 |
| 7.95 | 0 |

CC(C)C[SiH3] and CNC (dimethylamine), Si···C

| distance (Å) | interaction energy (kJ/mol) |
| --- | --- |
| 4.11 | -8 |
| 4.31 | -12 |
| 4.51 | -13 |
| 4.71 | -13 |
| 4.91 | -11 |
| 5.21 | -9 |
| 5.51 | -7 |
| 6.01 | -4 |
| 6.51 | -3 |
| 7.51 | -1 |
| 8.51 | -1 |
| 10.51 | 0 |